# Computed bond strengths of COCC=Cc1cccc(C)c1 (isolated molecules, 298.15 K, machine-learned potential, ±0.5 kcal/mol)

bond: radicals formed | bond dissociation enthalpy (kcal/mol)
- C-O: [CH3] (methyl radical) + Cc1cccc(C=CC[O])c1 | 83.9
- C-O: C[O] (methoxy radical) + [CH2]C=Cc1cccc(C)c1 | 66.0
- C-C: [CH2]OC + [CH]=Cc1cccc(C)c1 | 97.3
- C-C: [CH]=CCOC + Cc1c[c]ccc1 | 116.7
- C-C: COCC=Cc1c[c]ccc1 + [CH3] (methyl radical) | 103.2
- C-H: [CH2]OCC=Cc1cccc(C)c1 + [H] (hydrogen atom) | 96.1
- C-H: CO[CH]C=Cc1cccc(C)c1 + [H] (hydrogen atom) | 76.4
- C-H: COC[C]=Cc1cccc(C)c1 + [H] (hydrogen atom) | 109.2
- C-H: COCC=[C]c1cccc(C)c1 + [H] (hydrogen atom) | 104.4
- C-H: COCC=Cc1[c]ccc(C)c1 + [H] (hydrogen atom) | 112.3
- C-H: COCC=Cc1c[c]cc(C)c1 + [H] (hydrogen atom) | 112.5
- C-H: COCC=Cc1cc[c]c(C)c1 + [H] (hydrogen atom) | 112.8
- C-H: [CH2]c1cccc(C=CCOC)c1 + [H] (hydrogen atom) | 89.8
- C-H: COCC=Cc1[c]c(C)ccc1 + [H] (hydrogen atom) | 111.9